## Bond lengths and angles (calculated, gas phase, atoms numbered as in the SMILES, hydrogens last)

### C[P@](c1cccc(C(=O)n2ncnn2)c1)[C@@H](C(N)=O)[C@H](N)C(N)=O

| bond | length (Å) |
| --- | --- |
| C1-P2 | 1.833 |
| P2-C3 | 1.830 |
| C3:C4 | 1.397 |
| C4:C5 | 1.392 |
| C5:C6 | 1.387 |
| C6:C7 | 1.396 |
| C7-C8 | 1.475 |
| C8=O9 | 1.195 |
| C8-N10 | 1.455 |
| N10:N11 | 1.329 |
| N11:C12 | 1.317 |
| C12:N13 | 1.359 |
| N13:N14 | 1.298 |
| C7:C15 | 1.394 |
| P2-C16 | 1.858 |
| C16-C17 | 1.515 |
| C17-N18 | 1.357 |
| C17=O19 | 1.223 |
| C16-C20 | 1.542 |
| C20-N21 | 1.455 |
| C20-C22 | 1.543 |
| C22-N23 | 1.340 |
| C22=O24 | 1.225 |
| C15:C3 | 1.394 |
| N14:N10 | 1.338 |

| angle | value (degrees) |
| --- | --- |
| C1-P2-C3 | 102.2 |
| C1-P2-C16 | 99.2 |
| C3-P2-C16 | 105.7 |
| P2-C3-C4 | 126.0 |
| P2-C3-C15 | 115.4 |
| C4-C3-C15 | 118.5 |
| C3-C4-C5 | 120.8 |
| C4-C5-C6 | 120.3 |
| C5-C6-C7 | 119.5 |
| C6-C7-C8 | 117.1 |
| C6-C7-C15 | 120.0 |
| C8-C7-C15 | 122.8 |
| C7-C8-O9 | 126.1 |
| C7-C8-N10 | 115.6 |

### C[P@](c1cccc(C(=O)n2ncnn2)c1)[C@@H](C(N)=O)[C@@H](N)C(N)=O

| bond | length (Å) |
| --- | --- |
| C1-P2 | 1.834 |
| P2-C3 | 1.835 |
| C3:C4 | 1.396 |
| C4:C5 | 1.394 |
| C5:C6 | 1.384 |
| C6:C7 | 1.399 |
| C7-C8 | 1.479 |
| C8=O9 | 1.196 |
| C8-N10 | 1.454 |
| N10:N11 | 1.330 |
| N11:C12 | 1.317 |
| C12:N13 | 1.359 |
| N13:N14 | 1.299 |
| C7:C15 | 1.392 |
| P2-C16 | 1.875 |
| C16-C17 | 1.507 |
| C17-N18 | 1.364 |
| C17=O19 | 1.220 |
| C16-C20 | 1.537 |
| C20-N21 | 1.456 |
| C20-C22 | 1.531 |
| C22-N23 | 1.347 |
| C22=O24 | 1.219 |
| C15:C3 | 1.396 |
| N14:N10 | 1.337 |

| angle | value (degrees) |
| --- | --- |
| C1-P2-C3 | 100.6 |
| C1-P2-C16 | 100.4 |
| C3-P2-C16 | 104.9 |
| P2-C3-C4 | 117.5 |
| P2-C3-C15 | 123.8 |
| C4-C3-C15 | 118.6 |
| C3-C4-C5 | 121.1 |
| C4-C5-C6 | 119.8 |
| C5-C6-C7 | 119.7 |
| C6-C7-C8 | 116.1 |
| C6-C7-C15 | 120.3 |
| C8-C7-C15 | 123.5 |
| C7-C8-O9 | 125.0 |
| C7-C8-N10 | 117.2 |

### C=CCOC(=O)/C=C/c1ccc(N)cc1

| bond | length (Å) |
| --- | --- |
| C1=C2 | 1.331 |
| C2-C3 | 1.492 |
| C3-O4 | 1.441 |
| O4-C5 | 1.349 |
| C5=O6 | 1.209 |
| C5-C7 | 1.471 |
| C7=C8 | 1.341 |
| C8-C9 | 1.456 |
| C9:C10 | 1.398 |
| C10:C11 | 1.386 |
| C11:C12 | 1.395 |
| C12-N13 | 1.391 |
| C12:C14 | 1.400 |
| C14:C15 | 1.382 |
| C15:C9 | 1.401 |

| angle | value (degrees) |
| --- | --- |
| C1-C2-C3 | 122.8 |
| C2-C3-O4 | 111.4 |
| C3-O4-C5 | 115.1 |
| O4-C5-O6 | 123.4 |
| O4-C5-C7 | 110.6 |
| O6-C5-C7 | 126.0 |
| C5-C7-C8 | 119.7 |
| C7-C8-C9 | 127.1 |
| C8-C9-C10 | 119.1 |
| C8-C9-C15 | 123.3 |
| C10-C9-C15 | 117.6 |
| C9-C10-C11 | 121.6 |
| C10-C11-C12 | 120.3 |
| C11-C12-N13 | 120.9 |

### C=CCOC(=O)/C=C\c1ccc(N)cc1

| bond | length (Å) |
| --- | --- |
| C1=C2 | 1.331 |
| C2-C3 | 1.493 |
| C3-O4 | 1.440 |
| O4-C5 | 1.351 |
| C5=O6 | 1.210 |
| C5-C7 | 1.469 |
| C7=C8 | 1.351 |
| C8-C9 | 1.458 |
| C9:C10 | 1.404 |
| C10:C11 | 1.383 |
| C11:C12 | 1.397 |
| C12-N13 | 1.389 |
| C12:C14 | 1.398 |
| C14:C15 | 1.384 |
| C15:C9 | 1.403 |

| angle | value (degrees) |
| --- | --- |
| C1-C2-C3 | 122.7 |
| C2-C3-O4 | 111.6 |
| C3-O4-C5 | 115.4 |
| O4-C5-O6 | 122.3 |
| O4-C5-C7 | 108.9 |
| O6-C5-C7 | 128.9 |
| C5-C7-C8 | 130.8 |
| C7-C8-C9 | 136.1 |
| C8-C9-C10 | 116.1 |
| C8-C9-C15 | 126.6 |
| C10-C9-C15 | 117.3 |
| C9-C10-C11 | 122.1 |
| C10-C11-C12 | 120.0 |
| C11-C12-N13 | 120.8 |